**Proton affinities (calculated, isolated molecules, 298.15 K, ±2 kJ/mol)**

CN(C)C=CC(=O)OCCO:

| ion formed | atom | proton affinity (kJ/mol) |
| --- | --- | --- |
| CN(C)C=CC(=[OH+])OCCO | O | 959.3 |
| C[NH+](C)C=CC(=O)OCCO | N | 880.2 |

CSC[SiH2]CCO:

| ion formed | atom | proton affinity (kJ/mol) |
| --- | --- | --- |
| C[SH+]C[SiH2]CCO | S | 888.2 |

C#CCCOCOCB(O)O:

| ion formed | atom | proton affinity (kJ/mol) |
| --- | --- | --- |
| C#CCC[OH+]COCB(O)O | O | 859.5 |
| C#CCCOC[OH+]CB(O)O | O | 830.5 |

C=CC(OC=CCOC)C(=O)OC:

| ion formed | atom | proton affinity (kJ/mol) |
| --- | --- | --- |
| C=CC(OC=CC[OH+]C)C(=O)OC | O | 922.4 |
| C=CC([OH+]C=CCOC)C(=O)OC | O | 864.8 |
| C=CC(OC=CCOC)C(=[OH+])OC | O | 850.6 |
| C=CC(OC=CCOC)C(=O)[OH+]C | O | 775.2 |

CC(=O)ONCc1ccc(C(F)(F)F)cc1:

| ion formed | atom | proton affinity (kJ/mol) |
| --- | --- | --- |
| CC(=O)O[NH2+]Cc1ccc(C(F)(F)F)cc1 | N | 884.9 |
| CC(=[OH+])ONCc1ccc(C(F)(F)F)cc1 | O | 845.6 |
| CC(=O)[OH+]NCc1ccc(C(F)(F)F)cc1 | O | 752.1 |